**Calculated bond lengths and angles (isolated molecules, atoms numbered as in the SMILES, hydrogens last)**

C=C[C@@H](Cc1ccccc1)OC(C)=N

bond     length (Å)
C1=C2    1.331
C2-C3    1.495
C3-C4    1.533
C4-C5    1.503
C5:C6    1.393
C6:C7    1.392
C7:C8    1.390
C8:C9    1.392
C9:C10   1.389
C3-O11   1.432
O11-C12  1.346
C12-C13  1.497
C12=N14  1.271
C10:C5   1.396

angle       value (degrees)
C1-C2-C3    125.6
C2-C3-C4    111.9
C2-C3-O11   108.4
C4-C3-O11   109.5
C3-C4-C5    111.7
C4-C5-C6    121.6
C4-C5-C10   119.6
C6-C5-C10   118.8
C5-C6-C7    120.7
C6-C7-C8    120.1
C7-C8-C9    119.6
C8-C9-C10   120.1
C9-C10-C5   120.7
C3-O11-C12  116.8

C=C[C@@H](OC(C)=N)C(=O)O

bond    length (Å)
C1=C2   1.329
C2-C3   1.500
C3-O4   1.409
O4-C5   1.354
C5-C6   1.494
C5=N7   1.267
C3-C8   1.523
C8=O9   1.197
C8-O10  1.346

angle      value (degrees)
C1-C2-C3   124.5
C2-C3-O4   109.5
C2-C3-C8   109.4
O4-C3-C8   109.8
C3-O4-C5   115.4
O4-C5-C6   110.2
O4-C5-N7   120.5
C6-C5-N7   129.3
C3-C8-O9   125.8
C3-C8-O10  110.1
O9-C8-O10  124.0